## Effects of one substituent (calculated, isolated molecules, 298.15 K, machine-learned potential, ±0.02 eV)

### Bond dissociation enthalpy

substituent,molecule,product,bond dissociation enthalpy (eV)
carbamoyl,NC(=O)c1cccc(Br)c1,NC(=O)c1[c]c(Br)ccc1 + [H],4.861
acetyl,CC(=O)c1cccc(Br)c1,CC(=O)c1[c]c(Br)ccc1 + [H],4.904
cyclopropyl,Brc1cccc(C2CC2)c1,Brc1[c]c(C2CC2)ccc1 + [H],4.916
vinyl,C=Cc1cccc(Br)c1,C=Cc1[c]c(Br)ccc1 + [H],4.918
methylthio,CSc1cccc(Br)c1,CSc1[c]c(Br)ccc1 + [H],4.918
H,Brc1ccccc1,Brc1[c]cccc1 + [H],4.944
amino,Nc1cccc(Br)c1,Nc1[c]c(Br)ccc1 + [H],4.967
formyl,O=Cc1cccc(Br)c1,O=Cc1[c]c(Br)ccc1 + [H],4.975
carboxy,O=C(O)c1cccc(Br)c1,O=C(O)c1[c]c(Br)ccc1 + [H],4.994
cyano,N#Cc1cccc(Br)c1,N#Cc1[c]c(Br)ccc1 + [H],5.025
fluoro,Fc1cccc(Br)c1,Fc1[c]c(Br)ccc1 + [H],5.055
nitro,O=[N+]([O-])c1cccc(Br)c1,O=[N+]([O-])c1[c]c(Br)ccc1 + [H],5.068

### Oxidation of the sulfur atom with hydrogen peroxide with OO

substituent,molecule,product,reaction enthalpy (eV)
amino,CC(=O)NCSCN,CC(=O)NCS(=O)CN + O,-2.337
methoxycarbonyl,COC(=O)CSCNC(C)=O,COC(=O)CS(=O)CNC(C)=O + O,-2.261
carboxy,CC(=O)NCSCC(=O)O,CC(=O)NCS(=O)CC(=O)O + O,-2.259
acetyl,CC(=O)CSCNC(C)=O,CC(=O)CS(=O)CNC(C)=O + O,-2.251
acetamido,CC(=O)NCSCNC(C)=O,CC(=O)NCS(=O)CNC(C)=O + O,-2.244
tert-butyl,CC(=O)NCSCC(C)(C)C,CC(=O)NCS(=O)CC(C)(C)C + O,-2.234
bromo,CC(=O)NCSCBr,CC(=O)NCS(=O)CBr + O,-2.179
acetoxy,CC(=O)NCSCOC(C)=O,CC(=O)NCS(=O)COC(C)=O + O,-2.156
trifluoromethyl,CC(=O)NCSCC(F)(F)F,CC(=O)NCS(=O)CC(F)(F)F + O,-2.103
methylsulfonyl,CC(=O)NCSCS(C)(=O)=O,CC(=O)NCS(=O)CS(C)(=O)=O + O,-2.057
hydroxy,CC(=O)NCSCO,CC(=O)NCS(=O)CO + O,-2.008
nitro,CC(=O)NCSC[N+](=O)[O-],CC(=O)NCS(=O)C[N+](=O)[O-] + O,-1.992

### Proton affinity

substituent,molecule,product,proton affinity (eV)
carboxy,CN(C)c1cc(C(=O)O)[nH]n1,CN(C)c1cc(C(=O)O)[nH][nH+]1,9.553
acetyl,CC(=O)c1cc(N(C)C)n[nH]1,CC(=O)c1cc(N(C)C)[nH+][nH]1,9.625
methoxycarbonyl,COC(=O)c1cc(N(C)C)n[nH]1,COC(=O)c1cc(N(C)C)[nH+][nH]1,9.670
carbamoyl,CN(C)c1cc(C(N)=O)[nH]n1,CN(C)c1cc(C(N)=O)[nH][nH+]1,9.673
methylthio,CSc1cc(N(C)C)n[nH]1,CSc1cc(N(C)C)[nH+][nH]1,9.961
hydroxy,CN(C)c1cc(O)[nH]n1,CN(C)c1cc(O)[nH][nH+]1,9.998
ethyl,CCc1cc(N(C)C)n[nH]1,CCc1cc(N(C)C)[nH+][nH]1,10.031
phenyl,CN(C)c1cc(-c2ccccc2)[nH]n1,CN(C)c1cc(-c2ccccc2)[nH][nH+]1,10.037
isopropyl,CC(C)c1cc(N(C)C)n[nH]1,CC(C)c1cc(N(C)C)[nH+][nH]1,10.054
cyclopropyl,CN(C)c1cc(C2CC2)[nH]n1,CN(C)c1cc(C2CC2)[nH][nH+]1,10.086
benzyl,CN(C)c1cc(Cc2ccccc2)[nH]n1,CN(C)c1cc(Cc2ccccc2)[nH][nH+]1,10.113
amino,CN(C)c1cc(N)[nH]n1,CN(C)c1cc(N)[nH][nH+]1,10.261